**Bond dissociation enthalpy by substituent, computed (isolated molecules, 298.15 K, from a machine-learned potential, ±0.4 kcal/mol)**

| substituent | molecule | product | bond dissociation enthalpy (kcal/mol) |
| --- | --- | --- | --- |
| tert-butyl | CC(C)(C)N1CC1 | CC(C)(C)N1[CH]C1 + [H] | 103.0 |
| 4-(trifluoromethyl)phenyl | FC(F)(F)c1ccc(N2CC2)cc1 | FC(F)(F)c1ccc(N2[CH]C2)cc1 + [H] | 105.0 |
| phenoxy | c1ccc(ON2CC2)cc1 | [CH]1CN1Oc1ccccc1 + [H] | 105.1 |
| 4-nitrophenyl | O=[N+]([O-])c1ccc(N2CC2)cc1 | O=[N+]([O-])c1ccc(N2[CH]C2)cc1 + [H] | 105.2 |
| cyano | N#CN1CC1 | N#CN1[CH]C1 + [H] | 107.2 |

| substituent | molecule | product | bond dissociation enthalpy (kcal/mol) |
| --- | --- | --- | --- |
| 4-fluorophenyl | COC(=O)C(C#N)Cc1ccc(F)cc1 | COC(=O)C(C#N)[CH]c1ccc(F)cc1 + [H] | 90.7 |
| acetamido | COC(=O)C(C#N)CNC(C)=O | COC(=O)C(C#N)[CH]NC(C)=O + [H] | 96.2 |
| methoxy | COCC(C#N)C(=O)OC | CO[CH]C(C#N)C(=O)OC + [H] | 96.4 |
| hydroxymethyl | COC(=O)C(C#N)CCO | COC(=O)C(C#N)[CH]CO + [H] | 100.2 |
| H | COC(=O)C(C)C#N | [CH2]C(C#N)C(=O)OC + [H] | 103.6 |

| substituent | molecule | product | bond dissociation enthalpy (kcal/mol) |
| --- | --- | --- | --- |
| propynyl | CC#CN(C(=O)O)[N+](=O)[O-] | CC#CN(C([O])=O)[N+](=O)[O-] + [H] | 111.2 |
| silyl | O=C(O)N([SiH3])[N+](=O)[O-] | [O]C(=O)N([SiH3])[N+](=O)[O-] + [H] | 111.4 |
| methoxymethyl | COCN(C(=O)O)[N+](=O)[O-] | COCN(C([O])=O)[N+](=O)[O-] + [H] | 111.7 |
| hydroxymethyl | O=C(O)N(CO)[N+](=O)[O-] | [O]C(=O)N(CO)[N+](=O)[O-] + [H] | 112.1 |
| H | O=C(O)N[N+](=O)[O-] | [O]C(=O)N[N+](=O)[O-] + [H] | 113.9 |